Computed heats of reaction (gas phase, 298.15 K, ±0.9 kcal/mol):

| reaction | type | ΔH (kcal/mol) |
| --- | --- | --- |
| O=C(O)CNS(=O)(=O)c1cccc(O)c1Cl + hydrogen chloride (Cl) ⇌ O=C(O)CNS(=O)(=O)c1cccc(O)c1 + chlorine (ClCl) | reverse of the chlorination of the aromatic ring | 27.5 |